Distorted molecules, computed forces (kJ/mol/Å, ±0.9) and positions (Å). Atoms in the order of the SMILES, hydrogens last

CS(=O)(=O)C(=O)CCC(=O)C1CCC1:

Energy above the relaxed shape: 648.2 kJ/mol

atom,Fx (kJ/mol/Å),Fy (kJ/mol/Å),Fz (kJ/mol/Å),x (Å),y (Å),z (Å)
C1,150.2,-241.8,752.1,-0.636,-3.862,0.211
S2,0.7,412.6,-2698.5,-0.433,-2.256,1.035
O3,-89.3,-255.1,165.7,0.569,-1.459,0.232
O4,141.2,-102.3,2370.8,-0.373,-2.243,2.270
C5,-42.3,-711.5,10.8,-1.971,-1.253,0.503
O6,-17.7,94.6,-81.9,-2.837,-2.014,0.114
C7,-201.4,-23.8,473.9,-2.151,-0.030,1.124
C8,306.0,632.3,15.9,-0.978,0.754,1.109
C9,434.2,439.6,344.0,-0.604,0.907,-0.378
O10,-259.6,-234.8,-298.0,-1.160,0.445,-1.279
C11,-65.0,141.7,33.2,0.574,1.928,-0.610
C12,-100.9,-216.2,302.5,1.206,2.039,-2.129
C13,564.9,438.2,-446.4,2.516,2.003,-1.353
C14,-277.0,-685.6,314.3,2.008,1.611,-0.125
H15,120.1,104.2,-73.1,-1.473,-4.454,0.742
H16,-171.7,144.2,-22.8,0.352,-4.480,0.402
H17,-98.8,80.3,-546.0,-0.810,-3.838,-0.738
H18,-46.6,106.9,-56.4,-3.099,0.332,0.811
H19,14.5,9.9,-159.1,-2.350,-0.308,2.241
H20,87.4,-340.4,-92.5,-1.275,1.990,1.460
H21,-242.7,-11.0,-112.6,0.014,0.546,1.727
H22,-31.6,-139.6,-142.2,0.361,2.941,-0.068
H23,22.9,141.8,8.1,0.969,1.041,-2.606
H24,-30.0,64.3,-102.7,0.951,2.931,-2.622
H25,-105.1,63.4,95.9,3.370,1.433,-1.868
H26,-113.4,-217.4,-84.0,2.992,3.122,-1.195
H27,20.2,293.3,78.4,2.011,0.349,-0.182
H28,30.9,12.1,-49.5,2.295,1.918,0.884

NCOCOCc1ccncc1:

Energy above the relaxed shape: 55.1 kJ/mol

atom,Fx (kJ/mol/Å),Fy (kJ/mol/Å),Fz (kJ/mol/Å),x (Å),y (Å),z (Å)
N1,-26.1,-41.6,84.0,0.654,-0.374,2.405
C2,82.1,-85.2,-27.2,0.253,-1.432,1.554
O3,2.7,-137.6,-143.4,-1.033,-1.205,0.991
C4,-122.8,369.8,55.7,-1.251,-2.122,-0.145
O5,3.6,-163.8,104.0,-0.544,-1.713,-1.294
C6,-12.8,141.8,133.8,-0.884,-0.462,-1.772
C7,-221.8,73.7,16.9,-0.078,0.667,-1.133
C8,273.6,-20.3,16.0,-0.710,1.805,-0.584
C9,-253.3,-224.6,-172.1,0.099,2.803,0.049
N10,246.4,15.8,64.5,1.380,2.692,0.116
C11,-88.3,-12.5,-26.8,1.985,1.613,-0.404
C12,253.5,-99.2,7.0,1.275,0.610,-1.072
H13,-0.6,25.1,-28.5,0.758,0.494,1.916
H14,23.7,1.9,-22.8,-0.021,-0.244,3.156
H15,-4.2,83.6,2.0,0.238,-2.423,2.075
H16,-46.8,24.0,23.0,1.015,-1.546,0.755
H17,46.7,-38.8,-26.8,-2.341,-1.974,-0.277
H18,64.6,-137.3,23.2,-1.011,-3.110,0.095
H19,-19.6,-10.4,5.1,-1.944,-0.242,-1.647
H20,28.5,3.1,-179.4,-0.661,-0.488,-2.788
H21,-179.4,17.5,3.5,-1.739,1.906,-0.630
H22,-16.0,107.6,54.4,-0.410,3.625,0.463
H23,28.1,8.8,-8.5,3.045,1.534,-0.255
H24,-61.9,98.6,42.5,1.831,-0.280,-1.476